**Computed tautomers (isolated molecules, 298.15 K, ±2 kJ/mol)**

| tautomer A | tautomer B | ΔH (A to B) (kJ/mol) | ΔG (A to B) (kJ/mol) |
| --- | --- | --- | --- |
| NCCN=C(O)OC=C(O)O | NCCNC(=O)OCC(=O)O | -184 | -185 |
| NCCN=C(O)OCC(=O)O | NCCNC(=O)OCC(=O)O | -78 | -80 |
| NCCNC(=O)OC=C(O)O | NCCNC(=O)OCC(=O)O | -100 | -101 |